**Conformers (computed, gas phase, atoms numbered as in the SMILES, hydrogens last, ±0.4 kJ/mol)**

CN(C)[C@@H](O)CC(=O)C[C@@H]1CO1

| conformer | shape | energy above the lowest (kJ/mol) |
| --- | --- | --- |
| 1 | C1-N2-C4-O5 -58°; N2-C4-O5-H20 -173°; N2-C4-C6-C7 173°; C4-C6-C7-O8 13°; C6-C7-C9-C10 96°; hydrogen bond O5-H···O8 2.07 Å | 0.0 |
| 2 | C1-N2-C4-O5 -57°; N2-C4-O5-H20 -175°; N2-C4-C6-C7 172°; C4-C6-C7-O8 17°; C6-C7-C9-C10 -156°; hydrogen bond O5-H···O8 2.07 Å | 1.0 |
| 3 | C1-N2-C4-O5 -69°; N2-C4-O5-H20 -49°; N2-C4-C6-C7 173°; C4-C6-C7-O8 -73°; C6-C7-C9-C10 -175° | 3.8 |
| 4 | C1-N2-C4-O5 169°; N2-C4-O5-H20 81°; N2-C4-C6-C7 -57°; C4-C6-C7-O8 -61°; C6-C7-C9-C10 180°; hydrogen bond O5-H···O8 1.97 Å | 5.1 |
| 5 | C1-N2-C4-O5 -70°; N2-C4-O5-H20 -42°; N2-C4-C6-C7 83°; C4-C6-C7-O8 13°; C6-C7-C9-C10 98° | 7.6 |

CN(C)[C@@H](O)CC(=O)C[C@H]1CO1

| conformer | shape | energy above the lowest (kJ/mol) |
| --- | --- | --- |
| 1 | C1-N2-C4-O5 58°; N2-C4-O5-H20 39°; N2-C4-C6-C7 -49°; C4-C6-C7-O8 110°; C6-C7-C9-C10 113°; hydrogen bond O5-H···O12 1.87 Å | 0.0 |
| 2 | C1-N2-C4-O5 -58°; N2-C4-O5-H20 -173°; N2-C4-C6-C7 171°; C4-C6-C7-O8 15°; C6-C7-C9-C10 -173°; hydrogen bond O5-H···O8 2.08 Å | 0.7 |
| 3 | C1-N2-C4-O5 -58°; N2-C4-O5-H20 -173°; N2-C4-C6-C7 174°; C4-C6-C7-O8 10°; C6-C7-C9-C10 -93°; hydrogen bond O5-H···O8 2.08 Å | 1.4 |
| 4 | C1-N2-C4-O5 -62°; N2-C4-O5-H20 -166°; N2-C4-C6-C7 48°; C4-C6-C7-O8 -125°; C6-C7-C9-C10 59° | 6.5 |
| 5 | C1-N2-C4-O5 -67°; N2-C4-O5-H20 87°; N2-C4-C6-C7 -84°; C4-C6-C7-O8 -22°; C6-C7-C9-C10 72°; hydrogen bond O5-H···O8 1.90 Å | 6.9 |

CN(C)[C@@H](O)CC(=O)CCc1ccccc1

| conformer | shape | energy above the lowest (kJ/mol) |
| --- | --- | --- |
| 1 | C1-N2-C4-O5 -57°; N2-C4-O5-H24 -174°; N2-C4-C6-C7 173°; C4-C6-C7-O8 13°; C6-C7-C9-C10 106°; hydrogen bond O5-H···O8 2.06 Å | 0.0 |
| 2 | C1-N2-C4-O5 -57°; N2-C4-O5-H24 174°; N2-C4-C6-C7 166°; C4-C6-C7-O8 46°; C6-C7-C9-C10 49°; hydrogen bond O5-H···O8 2.01 Å | 5.3 |
| 3 | C1-N2-C4-O5 163°; N2-C4-O5-H24 -49°; N2-C4-C6-C7 173°; C4-C6-C7-O8 -72°; C6-C7-C9-C10 -175° | 6.7 |
| 4 | C1-N2-C4-O5 171°; N2-C4-O5-H24 80°; N2-C4-C6-C7 -58°; C4-C6-C7-O8 -56°; C6-C7-C9-C10 168°; hydrogen bond O5-H···O8 1.94 Å | 7.0 |
| 5 | C1-N2-C4-O5 153°; N2-C4-O5-H24 -41°; N2-C4-C6-C7 77°; C4-C6-C7-O8 9°; C6-C7-C9-C10 132° | 9.1 |